Bond lengths and angles of CC(C)(C)[C@H]1CCC[C@H]1[N+](=O)[O-], computed (gas phase, atoms numbered as in the SMILES, hydrogens last)

bond	length (Å)
C1-C2	1.529
C2-C3	1.531
C2-C4	1.531
C2-C5	1.542
C5-C6	1.534
C6-C7	1.541
C7-C8	1.544
C8-C9	1.526
C9-N10	1.500
N10=O11	1.223
N10-O12	1.223
C9-C5	1.539

angle	value (degrees)
C1-C2-C3	109.2
C1-C2-C4	108.6
C1-C2-C5	109.3
C3-C2-C4	108.1
C3-C2-C5	114.1
C4-C2-C5	107.4
C2-C5-C6	117.6
C2-C5-C9	119.5
C6-C5-C9	104.0
C5-C6-C7	105.4
C6-C7-C8	106.2
C7-C8-C9	106.4
C8-C9-N10	109.8
C8-C9-C5	103.4